Calculated isomers (isolated molecules, 298.15 K)

**C11H15NO2Si (±0.7 kcal/mol)**

isomer	relative enthalpy (kcal/mol)
C=C[C@@H](OC(=O)C[SiH3])c1ccc(N)cc1	24.8
C[Si](C)(C)/C=C/c1ccc([N+](=O)[O-])cc1	61.1
C[Si](C)(C)C(=O)C(=O)c1ccc(N)cc1	0.0
C[Si](C)(C)C(=O)CC(=O)c1ccncc1	6.3

**C4H5NO4S (±0.2 kcal/mol)**

isomer	relative enthalpy (kcal/mol)
O=C(/C=C/[C@@H](O)S)[N+](=O)[O-]	0.0
O=C(/C=C\[C@@H](O)S)[N+](=O)[O-]	2.1